# Calculated reaction energies (isolated molecules, 298.15 K, from a machine-learned potential, ±0.6 kcal/mol)

reaction: type | reaction enthalpy (kcal/mol) | Gibbs energy of reaction (kcal/mol)
- N#CC=C=CC1CCC1 + hydrogen bromide (Br) ⇌ N#CC(Br)C=CC1CCC1: addition of hydrogen bromide to the C=C bond | -23.1 | -12.1
- NCC=C=CC(F)(F)F + bromine (BrBr) ⇌ NCC(Br)C(Br)=CC(F)(F)F: addition of bromine to the C=C bond | -36.5 | -24.1
- NCC=C=CC=O + hydrogen chloride (Cl) ⇌ NCC=C(Cl)CC=O: addition of hydrogen chloride to the C=C bond | -21.7 | -11.3
- NCC=C=CCCl + methane (C) ⇌ C=C=CCCl + ethylamine (CCN): exchange of groups with methane | 5.0 | 3.2